Calculated enthalpies of homolysis (isolated molecules, 298.15 K, ±0.6 kcal/mol)

CC(C)(C)c1nccc(C2CC2)n1

| bond | radicals formed | enthalpy of homolysis (kcal/mol) |
| --- | --- | --- |
| C-C | methyl radical, [CH3] + C[C](C)c1nccc(C2CC2)n1 | 77.7 |
| C-C | tert-butyl radical, C[C](C)C + [c]1nccc(C2CC2)n1 | 98.4 |
| C-C | CC(C)(C)c1n[c]ccn1 + [CH]1CC1 | 110.9 |
| C-H | [CH2]C(C)(C)c1nccc(C2CC2)n1 + hydrogen atom, [H] | 102.9 |
| C-H | CC(C)(C)c1n[c]cc(C2CC2)n1 + hydrogen atom, [H] | 105.9 |
| C-H | CC(C)(C)c1nc[c]c(C2CC2)n1 + hydrogen atom, [H] | 114.3 |
| C-H | CC(C)(C)c1nccc([C]2CC2)n1 + hydrogen atom, [H] | 102.7 |
| C-H | CC(C)(C)c1nccc(C2[CH]C2)n1 + hydrogen atom, [H] | 109.1 |

CC(C)(C)c1nccc(N)n1

| bond | radicals formed | enthalpy of homolysis (kcal/mol) |
| --- | --- | --- |
| C-C | methyl radical, [CH3] + C[C](C)c1nccc(N)n1 | 76.2 |
| C-C | tert-butyl radical, C[C](C)C + Nc1ccn[c]n1 | 98.1 |
| C-N | CC(C)(C)c1n[c]ccn1 + amino radical, [NH2] | 106.6 |
| C-H | [CH2]C(C)(C)c1nccc(N)n1 + hydrogen atom, [H] | 102.5 |
| C-H | CC(C)(C)c1n[c]cc(N)n1 + hydrogen atom, [H] | 106.7 |
| C-H | CC(C)(C)c1nc[c]c(N)n1 + hydrogen atom, [H] | 114.3 |
| N-H | CC(C)(C)c1nccc([NH])n1 + hydrogen atom, [H] | 99.7 |

CC(C)(C)c1nccc(S(C)(=O)=O)n1

| bond | radicals formed | enthalpy of homolysis (kcal/mol) |
| --- | --- | --- |
| C-C | methyl radical, [CH3] + C[C](C)c1nccc(S(C)(=O)=O)n1 | 75.7 |
| C-C | tert-butyl radical, C[C](C)C + CS(=O)(=O)c1ccn[c]n1 | 100.7 |
| C-S | CC(C)(C)c1n[c]ccn1 + C[S](=O)=O | 74.3 |
| C-S | CC(C)(C)c1nccc([S](=O)=O)n1 + methyl radical, [CH3] | 73.3 |
| C-H | [CH2]C(C)(C)c1nccc(S(C)(=O)=O)n1 + hydrogen atom, [H] | 102.6 |
| C-H | CC(C)(C)c1n[c]cc(S(C)(=O)=O)n1 + hydrogen atom, [H] | 106.4 |
| C-H | CC(C)(C)c1nc[c]c(S(C)(=O)=O)n1 + hydrogen atom, [H] | 117.2 |
| C-H | [CH2]S(=O)(=O)c1ccnc(C(C)(C)C)n1 + hydrogen atom, [H] | 104.8 |

CC(C)c1ccnc(-c2ccccc2)n1

| bond | radicals formed | enthalpy of homolysis (kcal/mol) |
| --- | --- | --- |
| C-C | methyl radical, [CH3] + C[CH]c1ccnc(-c2ccccc2)n1 | 77.9 |
| C-C | isopropyl radical, C[CH]C + [c]1ccnc(-c2ccccc2)n1 | 97.8 |
| C-C | CC(C)c1ccn[c]n1 + phenyl radical, [c]1ccccc1 | 117.2 |
| C-H | [CH2]C(C)c1ccnc(-c2ccccc2)n1 + hydrogen atom, [H] | 102.3 |
| C-H | C[C](C)c1ccnc(-c2ccccc2)n1 + hydrogen atom, [H] | 86.7 |
| C-H | CC(C)c1[c]cnc(-c2ccccc2)n1 + hydrogen atom, [H] | 114.5 |
| C-H | CC(C)c1c[c]nc(-c2ccccc2)n1 + hydrogen atom, [H] | 106.0 |
| C-H | CC(C)c1ccnc(-c2[c]cccc2)n1 + hydrogen atom, [H] | 113.7 |
| C-H | CC(C)c1ccnc(-c2c[c]ccc2)n1 + hydrogen atom, [H] | 112.6 |
| C-H | CC(C)c1ccnc(-c2cc[c]cc2)n1 + hydrogen atom, [H] | 112.7 |

CC(C)c1ccnc(C#N)n1

| bond | radicals formed | enthalpy of homolysis (kcal/mol) |
| --- | --- | --- |
| C-C | methyl radical, [CH3] + C[CH]c1ccnc(C#N)n1 | 77.6 |
| C-C | isopropyl radical, C[CH]C + N#Cc1n[c]ccn1 | 100.3 |
| C-C | CC(C)c1ccn[c]n1 + [C]#N | 125.1 |
| C-H | [CH2]C(C)c1ccnc(C#N)n1 + hydrogen atom, [H] | 102.4 |
| C-H | C[C](C)c1ccnc(C#N)n1 + hydrogen atom, [H] | 86.0 |
| C-H | CC(C)c1[c]cnc(C#N)n1 + hydrogen atom, [H] | 114.7 |
| C-H | CC(C)c1c[c]nc(C#N)n1 + hydrogen atom, [H] | 107.8 |

CC(C)c1ccnc(C(=O)O)n1

| bond | radicals formed | enthalpy of homolysis (kcal/mol) |
| --- | --- | --- |
| C-C | methyl radical, [CH3] + C[CH]c1ccnc(C(=O)O)n1 | 77.4 |
| C-C | isopropyl radical, C[CH]C + O=C(O)c1n[c]ccn1 | 100.1 |
| C-C | CC(C)c1ccn[c]n1 + O=[C]O | 99.2 |
| C-O | CC(C)c1ccnc([C]=O)n1 + hydroxyl radical, [OH] | 110.2 |
| C-H | [CH2]C(C)c1ccnc(C(=O)O)n1 + hydrogen atom, [H] | 102.4 |
| C-H | C[C](C)c1ccnc(C(=O)O)n1 + hydrogen atom, [H] | 86.1 |
| C-H | CC(C)c1[c]cnc(C(=O)O)n1 + hydrogen atom, [H] | 114.8 |
| C-H | CC(C)c1c[c]nc(C(=O)O)n1 + hydrogen atom, [H] | 108.0 |
| O-H | CC(C)c1ccnc(C([O])=O)n1 + hydrogen atom, [H] | 110.4 |